**Geometry, computed (gas phase, Å, at the energy minimum)**

46
C14H22N2O7S
O -2.4076 -2.9128 -2.1023
C 3.7362 1.0101 0.2035
C -0.7222 -0.3036 2.5553
N 4.5670 3.4024 0.3350
O 0.0016 3.9718 -0.9833
C 3.5854 2.3751 0.2402
H -1.1878 0.6686 2.7406
C -2.3656 -0.8899 -0.9080
H -0.2176 -0.5016 4.6504
C -0.8675 -2.3319 1.0363
H -2.3840 -0.2879 -1.8150
H 0.2995 -0.1061 2.2201
C 0.0625 1.5314 -0.0256
O 4.1617 4.5620 0.3234
H -0.3965 1.9453 0.8803
N 2.2685 2.7039 0.1604
O -1.9535 2.4986 -1.4232
H -0.6438 -2.0643 -1.5096
H 4.6700 0.4818 0.2597
H -0.1784 2.6917 -3.5903
O -1.6293 -2.9792 0.0321
H -1.7017 -4.8214 -1.6940
C -1.6633 -0.1321 0.2024
H -3.3931 -1.1035 -0.6117
H -0.1223 -2.0131 3.7633
C 2.4307 0.4825 0.0856
H -1.6951 -1.3433 4.1890
O -0.3552 0.2388 -0.3028
H 1.3016 2.2020 -2.7091
H -2.3776 -4.5274 -3.3130
C 0.2247 2.0819 -2.7852
O 5.7373 3.0588 0.4187
S -0.5358 2.6770 -1.3106
C -0.6868 -1.0875 3.8621
H 1.9040 3.6422 0.0770
H -0.8290 -3.0235 1.8734
H -2.2162 0.7783 0.4370
C -1.6789 -2.2143 -1.1602
C 1.5515 1.5499 0.0613
C -1.7710 -4.1108 -2.5155
H 0.1581 -2.1599 0.6830
C -1.4975 -1.0050 1.4438
H -0.0532 1.0395 -2.9148
H -0.7674 -3.8993 -2.8953
H 2.1464 -0.5528 0.0315
H -2.5089 -1.2224 1.8038

Structure: CC[C@@H]1CO[C@@H](OC)C[C@@H]1O[C@@H](c1ccc([N+](=O)[O-])[nH]1)S(C)(=O)=O

46
C14H22N2O7S
H -4.4717 -0.9578 -0.7571
H 4.5180 2.6306 -0.4003
C 4.6832 1.6582 0.0634
H -2.6415 -0.7820 3.6994
C -1.6905 -2.8013 3.6305
H 0.9545 0.8403 0.7673
H -2.0153 -3.3108 4.5190
O 3.4762 0.9208 0.1585
C 1.5582 2.4991 -1.2382
C -1.0476 2.4618 -3.1040
H 0.4851 0.9486 -3.0982
S -2.9807 0.3000 0.4776
H -1.0128 0.8066 1.5822
C -2.0000 -1.4908 3.2075
C -1.3460 -1.2781 2.0051
C 0.6282 0.4883 -0.2159
H 1.8910 2.8702 -0.2648
C 2.9449 0.5908 -1.0955
C -3.4951 -1.1787 -0.3326
H -0.0883 -2.5372 0.8664
H 1.4078 3.3495 -1.8984
O -0.4805 -0.4120 -0.0164
N -0.2434 -4.6006 2.5720
H 3.7040 0.0892 -1.7019
O -2.8490 1.3372 -0.5028
N -0.6621 -2.4077 1.6828
H -1.8861 2.7789 -2.4858
H 1.4145 -0.7369 -1.7888
C 1.7491 -0.3144 -0.8419
C -0.3152 1.3008 -2.4451
H 5.4237 1.1082 -0.5228
O -0.4487 -5.3990 3.4740
H 5.0500 1.7907 1.0762
O -3.7873 0.5133 1.6434
O 0.4597 -4.8076 1.5829
H -2.7787 -1.4086 -1.1169
H -3.5655 -1.9785 0.3994
H -0.4578 2.3037 -0.5556
C -1.3068 -0.1141 1.0673
C -0.8649 -3.3262 2.6627
O 2.5969 1.7303 -1.8413
H -1.0118 0.4743 -2.3057
H 2.0548 -1.1269 -0.1836
C 0.2732 1.6880 -1.0878
H -1.4358 2.1721 -4.0794
H -0.3899 3.3178 -3.2570

Structure: CC[C@@H]1CO[C@@H](OC)C[C@@H]1O[C@H](c1ccc([N+](=O)[O-])[nH]1)S(C)(=O)=O

46
C14H22N2O7S
H -2.7205 -0.7798 3.5132
C -0.7234 3.9375 2.0529
H 1.1926 -3.8647 -0.0092
H 2.3370 0.2873 -0.3137
C 1.9436 -0.5929 -0.8243
H -0.8524 -4.8652 -1.1126
H -2.5348 0.8062 2.7040
O 0.8161 0.9960 -2.1817
H 1.4676 1.6709 -4.0303
H -0.9877 -0.7609 -1.9897
C -0.2366 1.8808 1.4377
H 1.2228 -1.7078 0.8782
C -0.3399 -1.6239 -2.1595
O 0.8204 -1.2232 -2.8868
C 0.8596 -3.5412 -0.9981
H 1.2977 0.4061 1.7654
C -2.2429 -0.2402 2.6989
O -0.1701 0.4389 4.1477
H -1.3280 4.6910 0.0968
H 2.7562 -1.3165 -0.9004
H 2.4257 -0.0610 -2.8653
C 0.2233 0.4658 1.5484
H -0.1118 0.8587 -4.0370
C 0.5412 1.5213 -3.4695
C -0.9729 3.8774 0.7024
H 0.0530 2.4801 -3.3206
O -1.2763 6.0843 2.5152
C 0.0481 -2.2564 -0.8317
O -0.1344 -0.2281 0.4007
S -0.5094 -0.3593 2.9982
H 0.6549 -5.5867 -1.6691
H -2.4570 -0.7088 1.7427
C 0.8191 -1.2280 -0.0149
N -0.8803 5.0181 2.9648
H -0.8604 -2.3280 -2.8033
H -0.0895 2.4976 3.4640
H -0.1850 -4.4290 -2.6863
H -0.8655 -2.4890 -0.2767
N -0.2731 2.7348 2.4998
C 1.5392 -0.2025 -2.2390
C 0.0724 -4.6670 -1.6553
O -0.1293 -1.7409 2.9532
H -0.6967 2.1280 -0.6758
C -0.6613 2.5571 0.3093
O -0.6070 4.7988 4.1429
H 1.7556 -3.3358 -1.5856

Structure: CC[C@@H]1CO[C@@H](OC)C[C@H]1O[C@@H](c1ccc([N+](=O)[O-])[nH]1)S(C)(=O)=O

46
C14H22N2O7S
H -2.4890 2.5685 2.0249
S -0.3399 2.4305 -2.0497
C 3.9540 1.0646 -1.0729
H 1.9352 -2.7858 1.9945
H -4.0441 0.8088 1.1450
C 0.2678 0.7865 -1.5572
C -2.1731 1.5357 1.8802
H 0.9981 -4.1745 1.3929
C -2.0271 -1.3609 1.5169
C -0.0011 3.4542 -0.6556
H -1.8960 -2.4645 -1.6133
H -3.0326 1.5114 -0.0978
H 1.6224 -0.7556 0.2166
H 0.2669 -3.0580 2.5643
O -0.4553 0.3262 -0.4554
O -1.7446 -2.6938 1.0965
H 0.0667 0.1972 -2.4609
C -0.7319 -2.7476 0.1286
H 1.0717 3.4876 -0.4899
H 2.7323 2.2506 -2.5165
H -3.4318 -1.0629 -0.0260
C 0.9477 -3.1331 1.7181
C 3.5326 0.1008 -0.1855
H -0.2339 -1.9181 -1.7859
H -1.1276 -0.9117 1.9425
O 5.5064 -0.4599 0.7690
H -2.2870 1.0264 2.8369
H 4.9679 1.3975 -1.1985
C 2.7965 1.5054 -1.7444
C -1.5700 -0.5232 -0.7946
C -1.0876 -1.9357 -1.1059
H -2.7738 -1.4538 2.3033
O 0.4523 2.8689 -3.1616
N 4.2985 -0.6477 0.7468
O 0.5047 -2.3086 0.6402
O -1.7634 2.3110 -2.1891
N 2.1855 -0.0625 -0.2736
O 3.6925 -1.4360 1.4720
C 1.7255 0.7907 -1.2276
C -2.5603 -0.5280 0.3634
H -2.0622 -0.0925 -1.6685
H -1.1144 1.5289 1.6297
H -0.5312 3.0588 0.2053
H -0.3819 4.4372 -0.9239
H -0.6511 -3.8087 -0.1225
C -3.0144 0.8758 0.7889

Structure: CC[C@@H]1CO[C@H](OC)C[C@@H]1O[C@H](c1ccc([N+](=O)[O-])[nH]1)S(C)(=O)=O